Conformers of NC#CN1CCCC[C@H](CCC[C@H]2Cc3ccc4c(c32)CCC4)C1, computed (isolated molecules, atoms numbered as in the SMILES, hydrogens last, ±0.4 kJ/mol)

conformer	shape	ΔE (kJ/mol)
1	C8-C9-C10-C11 163°; C9-C10-C11-C12 -69°; C10-C11-C12-C13 172°; C11-C12-C13-C14 -179°	0.0
2	C8-C9-C10-C11 173°; C9-C10-C11-C12 -167°; C10-C11-C12-C13 -62°; C11-C12-C13-C14 -167°	14.9
3	C8-C9-C10-C11 57°; C9-C10-C11-C12 173°; C10-C11-C12-C13 175°; C11-C12-C13-C14 -173°	15.7
4	C8-C9-C10-C11 162°; C9-C10-C11-C12 -174°; C10-C11-C12-C13 -66°; C11-C12-C13-C14 -170°	17.0
5	C8-C9-C10-C11 174°; C9-C10-C11-C12 -172°; C10-C11-C12-C13 -177°; C11-C12-C13-C14 72°	17.6